# Bonds broken and formed, computed (gas phase, 298.15 K, bond dissociation enthalpies in kcal/mol, ±0.5 kcal/mol)

O=C(CF)c1cccc(Cc2ccccc2)c1 + methane (C) → ethylbenzene (CCc1ccccc1) + O=C(CF)c1ccccc1
Broken: C-C in O=C(CF)c1cccc(Cc2ccccc2)c1 91.2, C-H in methane (C) 104.7
Formed: C-C in ethylbenzene (CCc1ccccc1) 77.5, C-H in O=C(CF)c1ccccc1 112.9
ΔH = 195.9 - 190.4 = 5.5 kcal/mol

BrCCCBr + hydrogen ([H][H]) → bromoethane (CCBr) + bromomethane (CBr)
Broken: C-C in BrCCCBr 88.1, H-H in hydrogen ([H][H]) 104.1
Formed: C-H in bromoethane (CCBr) 99.6, C-H in bromomethane (CBr) 100.6
ΔH = 192.2 - 200.2 = -8.0 kcal/mol

C#CN1CCN=N1 + water (O) → hydroxyacetylene (C#CO) + C1CNN=N1
Broken: C-N in C#CN1CCN=N1 107.2, O-H in water (O) 118.6
Formed: C-O in hydroxyacetylene (C#CO) 122.4, N-H in C1CNN=N1 92.1
ΔH = 225.8 - 214.5 = 11.3 kcal/mol

CO[SiH2]CC(C)=O + hydrogen sulfide (S) → CC(=O)CS + CO[SiH3]
Broken: C-Si in CO[SiH2]CC(C)=O 86.4, S-H in hydrogen sulfide (S) 90.9
Formed: C-S in CC(=O)CS 68.3, Si-H in CO[SiH3] 92.7
ΔH = 177.3 - 161.0 = 16.3 kcal/mol

N#CC=CC1CC1O + hydrogen ([H][H]) → hydroxycyclopropane (OC1CC1) + acrylonitrile (C=CC#N)
Broken: C-C in N#CC=CC1CC1O 115.7, H-H in hydrogen ([H][H]) 104.1
Formed: C-H in hydroxycyclopropane (OC1CC1) 108.8, C-H in acrylonitrile (C=CC#N) 113.4
ΔH = 219.8 - 222.2 = -2.4 kcal/mol

C#Cc1ccc(OC(C)=O)s1 + methane (C) → propyne (C#CC) + 2-acetoxythiophene (CC(=O)Oc1cccs1)
Broken: C-C in C#Cc1ccc(OC(C)=O)s1 144.2, C-H in methane (C) 104.7
Formed: C-C in propyne (C#CC) 126.2, C-H in 2-acetoxythiophene (CC(=O)Oc1cccs1) 117.5
ΔH = 248.9 - 243.7 = 5.2 kcal/mol